Acidities (computed, isolated molecules, 298.15 K, from a machine-learned potential, ±0.5 kcal/mol):

CN(C)CS(=O)(=O)NCC(F)(F)F:

ion formed                     atom  deprotonation enthalpy (kcal/mol)
CN(C)CS(=O)(=O)[N-]CC(F)(F)F   N     336.1
CN(C)[CH-]S(=O)(=O)NCC(F)(F)F  C     361.2

CN(CC=O)C(=O)CBr:

ion formed            atom  deprotonation enthalpy (kcal/mol)
CN([CH-]C=O)C(=O)CBr  C     342.9
CN(CC=O)C(=O)[CH-]Br  C     360.4

O=C(Cc1cccs1)NCCF:

ion formed             atom  deprotonation enthalpy (kcal/mol)
O=C(Cc1cccs1)[N-]CCF   N     350.7
O=C([CH-]c1cccs1)NCCF  C     355.8

C#CCC(N)(C#N)C(C)=O:

ion formed                atom  deprotonation enthalpy (kcal/mol)
C#CCC(N)(C#N)C([CH2-])=O  C     348.6
[C-]#CCC(N)(C#N)C(C)=O    C     361.0
C#CCC([NH-])(C#N)C(C)=O   N     362.4

N=C(C[N+](=O)[O-])OCCF:

ion formed                  atom  deprotonation enthalpy (kcal/mol)
N=C([CH-][N+](=O)[O-])OCCF  C     331.0

NC1CNc2c(ccc3nocc23)C1O:

ion formed                   atom  deprotonation enthalpy (kcal/mol)
NC1C[N-]c2c(ccc3nocc23)C1O   N     344.0
NC1CNc2c(ccc3nocc23)C1[O-]   O     358.7
[NH-]C1CNc2c(ccc3nocc23)C1O  N     371.8

CC(C)(C)CNCc1ccccc1:

ion formed              atom  deprotonation enthalpy (kcal/mol)
CC(C)(C)C[N-]Cc1ccccc1  N     379.5

O=[N+]([O-])CCC(Br)OC(F)(F)F:

ion formed                        atom  deprotonation enthalpy (kcal/mol)
O=[N+]([O-])[CH-]CC(Br)OC(F)(F)F  C     340.9

CSC(B(O)O)C(C)(CBr)C1(C)COc2nsnc21:

ion formed                             atom  deprotonation enthalpy (kcal/mol)
CSC(B([O-])O)C(C)(CBr)C1(C)COc2nsnc21  O     340.5

COCC(=O)C=CCC(=O)O:

ion formed              atom  deprotonation enthalpy (kcal/mol)
COCC(=O)C=C[CH-]C(=O)O  C     332.2
COCC(=O)C=CCC(=O)[O-]   O     334.0
CO[CH-]C(=O)C=CCC(=O)O  C     334.1